Computed reaction thermochemistry (isolated molecules, 298.15 K, ±5 kJ/mol)

reaction	type	ΔH (kJ/mol)
COc1noc(NN)c1C(C#CSC)=C(N)c1cccc(F)c1 + water, O = COc1noc(NN)c1C(C#CSC)C(N)(O)c1cccc(F)c1	addition of water to the C=C bond	-10
COc1noc(NN)c1C(C#CSC)=C(N)c1cccc(F)c1 + hydrogen peroxide, OO = COc1noc(NN)c1C(C#CS(C)=O)=C(N)c1cccc(F)c1 + water, O	oxidation of the sulfur atom with hydrogen peroxide	-190
COc1noc(NN)c1C(C#CSC)=C(N)c1cccc(F)c1 + chlorine, ClCl = CSC#CC(=C(N)c1cccc(F)c1)c1c(OCCl)noc1NN + hydrogen chloride, Cl	chlorination of a saturated carbon	-115
COc1noc(NN)c1C(C#CSC)=C(N)c1cccc(F)c1 + chlorine, ClCl = COc1noc(NN)c1C(C#CSCCl)=C(N)c1cccc(F)c1 + hydrogen chloride, Cl	chlorination of a saturated carbon	-105
COc1noc(NN)c1C(C#CSC)=C(N)c1cccc(F)c1 + water, O = COc1noc(NN)c1C(O)(C#CSC)C(N)c1cccc(F)c1	addition of water to the C=C bond	22
COc1noc(NN)c1C(C#CSC)=C(N)c1cccc(F)c1 + hydrogen bromide, Br = COc1noc(NN)c1C(C#CSC)C(N)(Br)c1cccc(F)c1	addition of hydrogen bromide to the C=C bond	-20
COc1noc(NN)c1C(C#CSC)=C(N)c1cccc(F)c1 + methane, C = COc1noc(NN)c1C(C#CSC)=CN + Cc1cccc(F)c1	exchange of groups with methane	30